**Calculated molecules in contact (isolated molecules, best geometry found, against the relaxed molecules far apart, from a machine-learned potential, ±0.4 kJ/mol)**

pair	energy gained on contact (kJ/mol)	closest contact
O/C=C/F with O=c1cccc[nH]1	55	H···O 1.70 Å